# Bond strengths (calculated, gas phase, 298.15 K, machine-learned potential, ±1.9 kJ/mol)

## NCCC(N)CN

bond	radicals formed	bond dissociation enthalpy (kJ/mol)
C-N	[NH2] (amino radical) + [CH2]CC(N)CN	358.4
C-C	[CH2]N + [CH2]C(N)CN	345.6
C-C	[CH2]CN + N[CH]CN	344.2
C-N	NC[CH]CCN + [NH2] (amino radical)	366.8
C-C	N[CH]CCN + [CH2]N	322.1
C-N	[CH2]C(N)CCN + [NH2] (amino radical)	364.0
N-H	[NH]CCC(N)CN + [H] (hydrogen atom)	417.9
C-H	N[CH]CC(N)CN + [H] (hydrogen atom)	380.9
C-H	NC[CH]C(N)CN + [H] (hydrogen atom)	417.5
C-H	NCC[C](N)CN + [H] (hydrogen atom)	372.4
N-H	[NH]C(CN)CCN + [H] (hydrogen atom)	421.7
C-H	N[CH]C(N)CCN + [H] (hydrogen atom)	387.7
N-H	[NH]CC(N)CCN + [H] (hydrogen atom)	419.1

## NCCC(N)CS

bond	radicals formed	bond dissociation enthalpy (kJ/mol)
C-N	[NH2] (amino radical) + [CH2]CC(N)CS	355.1
C-C	[CH2]N + [CH2]C(N)CS	343.9
C-C	[CH2]CN + N[CH]CS	340.9
C-N	NCC[CH]CS + [NH2] (amino radical)	359.0
C-C	N[CH]CCN + [CH2]S	324.4
C-S	[CH2]C(N)CCN + [SH] (sulfanyl radical)	316.0
N-H	[NH]CCC(N)CS + [H] (hydrogen atom)	417.4
C-H	N[CH]CC(N)CS + [H] (hydrogen atom)	376.8
C-H	NC[CH]C(N)CS + [H] (hydrogen atom)	415.0
C-H	NCC[C](N)CS + [H] (hydrogen atom)	374.3
N-H	[NH]C(CS)CCN + [H] (hydrogen atom)	419.8
C-H	NCCC(N)[CH]S + [H] (hydrogen atom)	395.4
S-H	NCCC(N)C[S] + [H] (hydrogen atom)	359.8

## NCCC(N)C[N+](=O)[O-]

bond	radicals formed	bond dissociation enthalpy (kJ/mol)
C-N	[NH2] (amino radical) + [CH2]CC(N)C[N+](=O)[O-]	362.9
C-C	[CH2]N + [CH2]C(N)C[N+](=O)[O-]	353.7
C-C	[CH2]CN + N[CH]C[N+](=O)[O-]	340.0
C-N	NCC[CH]C[N+](=O)[O-] + [NH2] (amino radical)	361.9
C-C	N[CH]CCN + [CH2][N+](=O)[O-]	356.7
N-H	[NH]CCC(N)C[N+](=O)[O-] + [H] (hydrogen atom)	417.8
C-H	N[CH]CC(N)C[N+](=O)[O-] + [H] (hydrogen atom)	384.4
C-H	NC[CH]C(N)C[N+](=O)[O-] + [H] (hydrogen atom)	419.1
C-H	NCC[C](N)C[N+](=O)[O-] + [H] (hydrogen atom)	365.3
N-H	[NH]C(CCN)C[N+](=O)[O-] + [H] (hydrogen atom)	421.8
C-H	NCCC(N)[CH][N+](=O)[O-] + [H] (hydrogen atom)	406.2
C-N	[CH2]C(N)CCN + O=[N+][O-]	264.4

## NCCC(N)Cc1ccccc1

bond	radicals formed	bond dissociation enthalpy (kJ/mol)
C-N	[NH2] (amino radical) + [CH2]CC(N)Cc1ccccc1	353.3
C-C	[CH2]N + [CH2]C(N)Cc1ccccc1	344.6
C-C	[CH2]CN + N[CH]Cc1ccccc1	346.2
C-N	NCC[CH]Cc1ccccc1 + [NH2] (amino radical)	361.5
C-C	N[CH]CCN + [CH2]c1ccccc1 (benzyl radical)	298.4
C-C	[CH2]C(N)CCN + [c]1ccccc1 (phenyl radical)	432.0
N-H	[NH]CCC(N)Cc1ccccc1 + [H] (hydrogen atom)	417.0
C-H	N[CH]CC(N)Cc1ccccc1 + [H] (hydrogen atom)	379.8
C-H	NC[CH]C(N)Cc1ccccc1 + [H] (hydrogen atom)	416.4
C-H	NCC[C](N)Cc1ccccc1 + [H] (hydrogen atom)	378.1
N-H	[NH]C(CCN)Cc1ccccc1 + [H] (hydrogen atom)	416.7
C-H	NCCC(N)[CH]c1ccccc1 + [H] (hydrogen atom)	375.5
C-H	NCCC(N)Cc1[c]cccc1 + [H] (hydrogen atom)	469.0
C-H	NCCC(N)Cc1c[c]ccc1 + [H] (hydrogen atom)	470.5
C-H	NCCC(N)Cc1cc[c]cc1 + [H] (hydrogen atom)	472.1